# Tautomers, calculated (gas phase, 298.15 K, from a machine-learned potential, ±2 kJ/mol)

tautomer A           tautomer B           ΔH (A to B) (kJ/mol)  ΔG (A to B) (kJ/mol)  B at equilibrium (%)
NC(=O)c1cccc(OCO)c1  N=C(O)c1cccc(OCO)c1  48                    49                    <1